Calculated geometry (isolated molecules, Å, at the energy minimum)

22
C7H12N2O
N -2.1988 -0.9308 0.8726
H 0.5922 0.2521 -3.0875
H -0.8762 1.6725 1.7587
H -2.7526 -1.7212 1.1505
C 0.9643 -0.1767 0.1009
C -1.3887 -0.3831 1.8118
C 1.6956 -0.2082 -1.2253
C -0.5058 0.7475 1.3210
H 1.6041 1.3536 1.5833
H 0.4963 -1.1579 0.2318
H 1.2655 -0.2229 2.3551
O -1.3845 -0.7268 2.9802
H -2.0202 -0.7493 -0.1074
H 0.2403 -1.3365 -2.4128
H -1.1934 0.9768 -1.9549
C -0.1462 0.7841 -0.1929
H 0.2902 1.7764 -0.3633
H 2.3595 -1.0548 -1.3862
C 1.0217 0.4360 1.5281
H 2.2499 0.7139 -1.4003
N -0.7537 0.2518 -1.4046
C 0.4404 -0.2968 -2.1588

Structure: NC(=O)[C@H]1C[C@@H]2CCN[C@H]21